## Electron affinities of radicals, computed (isolated molecules, 298.15 K, ±0.019 eV)

radical: anion; electron affinity (eV)
COC(=O)[CH]C[SiH3]: COC(=O)[CH-]C[SiH3]; 1.642